Reaction enthalpies from bond strengths, computed (isolated molecules, 298.15 K, bond dissociation enthalpies in kJ/mol, ±1.9 kJ/mol)

COCN1C=CCC1 + hydrogen, [H][H] -> methanol, CO + CN1C=CCC1; broken O-C in COCN1C=CCC1 334.6, H-H in hydrogen, [H][H] 435.4; formed O-H in methanol, CO 438.1, C-H in CN1C=CCC1 381.8; ΔH 770.0 - 819.9 = -49.9 kJ/mol